## Calculated conformers (isolated molecules, atoms numbered as in the SMILES, hydrogens last, ±0.004 eV)

### CC(C)N(c1ccccc1)S(=O)(=O)[C@@H]1CC[C@@H](CNCCO)C1

| conformer | shape | energy above the lowest (eV) |
| --- | --- | --- |
| 1 | C1-C2-N4-C5 56°; C2-N4-C5-C6 -95°; C2-N4-S11-O12 -108°; N4-S11-C14-C15 -69°; C16-C17-C18-N19 62°; hydrogen bond O22-H···N19 2.23 Å | 0.000 |
| 2 | C1-C2-N4-C5 58°; C2-N4-C5-C6 85°; C2-N4-S11-O12 34°; N4-S11-C14-C15 -167°; C16-C17-C18-N19 64° | 0.069 |
| 3 | C1-C2-N4-C5 61°; C2-N4-C5-C6 88°; C2-N4-S11-O12 29°; N4-S11-C14-C15 -59°; C16-C17-C18-N19 179° | 0.073 |
| 4 | C1-C2-N4-C5 -114°; C2-N4-C5-C6 52°; C2-N4-S11-O12 20°; N4-S11-C14-C15 -78°; C16-C17-C18-N19 -57°; hydrogen bond O22-H···N19 2.24 Å | 0.093 |
| 5 | C1-C2-N4-C5 -142°; C2-N4-C5-C6 -105°; C2-N4-S11-O12 19°; N4-S11-C14-C15 -69°; C16-C17-C18-N19 179° | 0.121 |

### CC(C)N(c1ccccc1)S(=O)(=O)[C@@H]1CC[C@H](CNCCO)C1

| conformer | shape | energy above the lowest (eV) |
| --- | --- | --- |
| 1 | C1-C2-N4-C5 58°; C2-N4-C5-C6 -94°; C2-N4-S11-O12 23°; N4-S11-C14-C15 -65°; C16-C17-C18-N19 64°; hydrogen bond O22-H···N19 2.24 Å | 0.000 |
| 2 | C1-C2-N4-C5 66°; C2-N4-C5-C6 89°; C2-N4-S11-O12 -7°; N4-S11-C14-C15 174°; C16-C17-C18-N19 -173° | 0.051 |
| 3 | C1-C2-N4-C5 61°; C2-N4-C5-C6 -88°; C2-N4-S11-O12 -10°; N4-S11-C14-C15 61°; C16-C17-C18-N19 -172° | 0.134 |
| 4 | C1-C2-N4-C5 59°; C2-N4-C5-C6 84°; C2-N4-S11-O12 -99°; N4-S11-C14-C15 -65°; C16-C17-C18-N19 -60° | 0.163 |
| 5 | C1-C2-N4-C5 -57°; C2-N4-C5-C6 -84°; C2-N4-S11-O12 104°; N4-S11-C14-C15 178°; C16-C17-C18-N19 62° | 0.180 |

### CN(/C=C\c1ccc(Cl)cc1)CCC(=O)O

| conformer | shape | energy above the lowest (eV) |
| --- | --- | --- |
| 1 | C1-N2-C3-C4 -15°; C3-C4-C5-C6 -44°; C1-N2-C12-C13 78°; N2-C12-C13-C14 66°; C12-C13-C14-O15 57° | 0.000 |
| 2 | C1-N2-C3-C4 64°; C3-C4-C5-C6 -164°; C1-N2-C12-C13 -161°; N2-C12-C13-C14 178°; C12-C13-C14-O15 -5° | 0.019 |
| 3 | C1-N2-C3-C4 -167°; C3-C4-C5-C6 -54°; C1-N2-C12-C13 84°; N2-C12-C13-C14 173°; C12-C13-C14-O15 8° | 0.029 |
| 4 | C1-N2-C3-C4 173°; C3-C4-C5-C6 -139°; C1-N2-C12-C13 -84°; N2-C12-C13-C14 178°; C12-C13-C14-O15 -97° | 0.047 |

### CS(=O)(=O)COCC1CC1

| conformer | shape | energy above the lowest (eV) |
| --- | --- | --- |
| 1 | C1-S2-C5-O6 59°; S2-C5-O6-C7 89°; C5-O6-C7-C8 -167°; O6-C7-C8-C9 82° | 0.000 |
| 2 | C1-S2-C5-O6 -59°; S2-C5-O6-C7 -88°; C5-O6-C7-C8 178°; O6-C7-C8-C9 80° | 0.027 |
| 3 | C1-S2-C5-O6 59°; S2-C5-O6-C7 89°; C5-O6-C7-C8 77°; O6-C7-C8-C9 144° | 0.052 |
| 4 | C1-S2-C5-O6 57°; S2-C5-O6-C7 86°; C5-O6-C7-C8 176°; O6-C7-C8-C9 -38° | 0.063 |
| 5 | C1-S2-C5-O6 -58°; S2-C5-O6-C7 -113°; C5-O6-C7-C8 65°; O6-C7-C8-C9 -95° | 0.088 |

### FC(F)(F)Oc1ccn(CCC2CCCC2)c1

| conformer | shape | energy above the lowest (eV) |
| --- | --- | --- |
| 1 | F1-C2-O5-C6 60°; C2-O5-C6-C7 81°; C8-N9-C10-C11 104°; N9-C10-C11-C12 -58°; C10-C11-C12-C13 -64° | 0.000 |
| 2 | F1-C2-O5-C6 60°; C2-O5-C6-C7 179°; C8-N9-C10-C11 105°; N9-C10-C11-C12 -59°; C10-C11-C12-C13 -63° | 0.028 |
| 3 | F1-C2-O5-C6 59°; C2-O5-C6-C7 -172°; C8-N9-C10-C11 -70°; N9-C10-C11-C12 -58°; C10-C11-C12-C13 179° | 0.036 |
| 4 | F1-C2-O5-C6 -65°; C2-O5-C6-C7 15°; C8-N9-C10-C11 70°; N9-C10-C11-C12 60°; C10-C11-C12-C13 -178° | 0.050 |
| 5 | F1-C2-O5-C6 57°; C2-O5-C6-C7 -165°; C8-N9-C10-C11 100°; N9-C10-C11-C12 179°; C10-C11-C12-C13 64° | 0.067 |

### CS[C@@]1(NC(C)=O)C[C@@H]2CCO[C@@H]21

| conformer | shape | energy above the lowest (eV) |
| --- | --- | --- |
| 1 | C1-S2-C3-N4 -70°; S2-C3-N4-C5 93°; C3-N4-C5-C6 172° | 0.000 |
| 2 | C1-S2-C3-N4 57°; S2-C3-N4-C5 79°; C3-N4-C5-C6 174° | 0.012 |
| 3 | C1-S2-C3-N4 54°; S2-C3-N4-C5 70°; C3-N4-C5-C6 -7° | 0.049 |
| 4 | C1-S2-C3-N4 60°; S2-C3-N4-C5 75°; C3-N4-C5-C6 177° | 0.116 |
| 5 | C1-S2-C3-N4 -71°; S2-C3-N4-C5 89°; C3-N4-C5-C6 176° | 0.116 |